Bond dissociation enthalpies (computed, gas phase, 298.15 K, ±0.6 kcal/mol)

O=[N+]([O-])c1ccc(Cc2ccccc2)cn1

bond	radicals formed	bond dissociation enthalpy (kcal/mol)
C-N	O=[N+][O-] + [c]1ccc(Cc2ccccc2)cn1	66.9
C-H	O=[N+]([O-])c1ccc([CH]c2ccccc2)cn1 + hydrogen atom, [H]	82.7
C-C	[CH2]c1ccc([N+](=O)[O-])nc1 + phenyl radical, [c]1ccccc1	90.6
C-C	O=[N+]([O-])c1cc[c]cn1 + benzyl radical, [CH2]c1ccccc1	92.9
C-H	O=[N+]([O-])c1ccc(Cc2ccccc2)[c]n1 + hydrogen atom, [H]	108.7
C-H	O=[N+]([O-])c1ccc(Cc2[c]cccc2)cn1 + hydrogen atom, [H]	112.6
C-H	O=[N+]([O-])c1ccc(Cc2c[c]ccc2)cn1 + hydrogen atom, [H]	112.7
C-H	O=[N+]([O-])c1ccc(Cc2cc[c]cc2)cn1 + hydrogen atom, [H]	113.0
C-H	O=[N+]([O-])c1c[c]c(Cc2ccccc2)cn1 + hydrogen atom, [H]	113.3
C-H	O=[N+]([O-])c1[c]cc(Cc2ccccc2)cn1 + hydrogen atom, [H]	114.8

NNc1ccc(Cl)cc1

bond	radicals formed	bond dissociation enthalpy (kcal/mol)
N-N	amino radical, [NH2] + [NH]c1ccc(Cl)cc1	53.6
N-H	N[N]c1ccc(Cl)cc1 + hydrogen atom, [H]	75.3
N-H	[NH]Nc1ccc(Cl)cc1 + hydrogen atom, [H]	80.0
C-N	[NH]N + Clc1cc[c]cc1	84.4
C-Cl	NNc1cc[c]cc1 + chlorine atom, [Cl]	97.7
C-H	NNc1[c]cc(Cl)cc1 + hydrogen atom, [H]	113.0
C-H	NNc1c[c]c(Cl)cc1 + hydrogen atom, [H]	114.2

C=Cc1ccc2nc(CO)[nH]c2c1

bond	radicals formed	bond dissociation enthalpy (kcal/mol)
C-O	[CH2]c1nc2ccc(C=C)cc2[nH]1 + hydroxyl radical, [OH]	81.6
C-H	C=Cc1ccc2nc([CH]O)[nH]c2c1 + hydrogen atom, [H]	83.7
N-H	C=Cc1ccc2c(c1)[N]C(CO)=N2 + hydrogen atom, [H]	99.5
C-H	C=[C]c1ccc2nc(CO)[nH]c2c1 + hydrogen atom, [H]	103.3
O-H	C=Cc1ccc2nc(C[O])[nH]c2c1 + hydrogen atom, [H]	104.9
C-C	C=Cc1ccc2n[c][nH]c2c1 + [CH2]O	105.8
C-H	[CH]=Cc1ccc2nc(CO)[nH]c2c1 + hydrogen atom, [H]	110.9
C-H	C=Cc1[c]cc2nc(CO)[nH]c2c1 + hydrogen atom, [H]	112.5
C-H	C=Cc1[c]c2[nH]c(CO)nc2cc1 + hydrogen atom, [H]	113.8
C-H	C=Cc1c[c]c2nc(CO)[nH]c2c1 + hydrogen atom, [H]	114.4
C-C	vinyl radical, [CH]=C + OCc1nc2cc[c]cc2[nH]1	116.3